Heats of reaction (computed, isolated molecules, 298.15 K, machine-learned potential, ±0.04 eV):

reaction: type, reaction enthalpy (eV), ΔG (eV)
- C=CCOc1cc(CNN)c(C)cc1NCc1ccccc1 + C (methane) = C=CC (propene) + COc1cc(CNN)c(C)cc1NCc1ccccc1: exchange of groups with methane, 0.210, 0.091
- C=CCOc1cc(CNN)c(C)cc1NCc1ccccc1 + Cl (hydrogen chloride) = Cc1cc(NCc2ccccc2)c(OCC(C)Cl)cc1CNN: addition of hydrogen chloride to the C=C bond, -0.733, -0.249
- C=CCOc1cc(CNN)c(C)cc1NCc1ccccc1 + BrBr (bromine) = Cc1cc(NCc2ccccc2)c(OCC(Br)CBr)cc1CNN: addition of bromine to the C=C bond, -1.270, -0.742
- C=CCOc1cc(CNN)c(C)cc1NCc1ccccc1 + [H][H] (hydrogen) = CCCOc1cc(CNN)c(C)cc1NCc1ccccc1: hydrogenation of the C=C bond, -1.341, -0.984
- CC(=O)OCOC(=O)C(N)F + ClCl (chlorine) = NC(F)C(=O)OCOC(=O)CCl + Cl (hydrogen chloride): chlorination of a saturated carbon, -0.979, -0.933
- CC(=O)OCOC(=O)C(N)F + C (methane) = CC (ethane) + NC(F)C(=O)OCOC=O: exchange of groups with methane, 0.523, 0.503
- CC(=O)OCOC(=O)C(N)F + ClCl (chlorine) = CC(=O)OC(Cl)OC(=O)C(N)F + Cl (hydrogen chloride): chlorination of a saturated carbon, -1.175, -1.141
- CC(=O)OCOC(=O)C(N)F + O (water) = CC(=O)OCO + NC(F)C(=O)O: hydrolysis of the C(=O)-O bond, -0.067, -0.122